Acidities (computed, gas phase, 298.15 K, ±0.5 kcal/mol)

**CC(=O)c1ccc(F)cc1**

| ion formed | atom | deprotonation enthalpy (kcal/mol) |
| --- | --- | --- |
| [CH2-]C(=O)c1ccc(F)cc1 | C | 360.2 |

**O=CCOc1cccc(S)c1**

| ion formed | atom | deprotonation enthalpy (kcal/mol) |
| --- | --- | --- |
| O=CCOc1cccc([S-])c1 | S | 334.4 |
| O=C[CH-]Oc1cccc(S)c1 | C | 350.5 |

**CC(C)(C)NC(CN)C(=O)O**

| ion formed | atom | deprotonation enthalpy (kcal/mol) |
| --- | --- | --- |
| CC(C)(C)NC(CN)C(=O)[O-] | O | 338.5 |
| CC(C)(C)N[C-](CN)C(=O)O | C | 365.2 |

**SCOCOCS**

| ion formed | atom | deprotonation enthalpy (kcal/mol) |
| --- | --- | --- |
| [S-]COCOCS | S | 343.7 |

**C=CC1CCCC(C)N1**

| ion formed | atom | deprotonation enthalpy (kcal/mol) |
| --- | --- | --- |
| C=CC1CCCC(C)[N-]1 | N | 385.1 |

**CC(=O)OC1CCC=C1C1CC1**

| ion formed | atom | deprotonation enthalpy (kcal/mol) |
| --- | --- | --- |
| [CH2-]C(=O)OC1CCC=C1C1CC1 | C | 371.3 |

**COc1c[nH]c2cc(C#N)ccc12**

| ion formed | atom | deprotonation enthalpy (kcal/mol) |
| --- | --- | --- |
| COc1c[n-]c2cc(C#N)ccc12 | N | 337.2 |

**CC(=O)c1cscc1CN**

| ion formed | atom | deprotonation enthalpy (kcal/mol) |
| --- | --- | --- |
| [CH2-]C(=O)c1cscc1CN | C | 357.8 |
| CC(=O)c1cscc1C[NH-] | N | 383.2 |

**CCOC1(C(=O)Nc2cc3ncsc3nn2)CCCCCNC1C**

| ion formed | atom | deprotonation enthalpy (kcal/mol) |
| --- | --- | --- |
| CCOC1(C(=O)[N-]c2cc3ncsc3nn2)CCCCCNC1C | N | 341.0 |